Conformers (computed, gas phase, atoms numbered as in the SMILES, hydrogens last, machine-learned potential, ±0.4 kJ/mol)

COCC(=O)CCC(=O)c1ccc(N)cc1:

conformer  shape                                                                                      ΔE (kJ/mol)
1          C1-O2-C3-C4 75°; O2-C3-C4-O5 -2°; C3-C4-C6-C7 141°; C4-C6-C7-C8 -64°; C6-C7-C8-O9 1°       0.00
2          C1-O2-C3-C4 76°; O2-C3-C4-O5 -3°; C3-C4-C6-C7 142°; C4-C6-C7-C8 -64°; C6-C7-C8-O9 2°       0.00
3          C1-O2-C3-C4 -176°; O2-C3-C4-O5 -153°; C3-C4-C6-C7 151°; C4-C6-C7-C8 -66°; C6-C7-C8-O9 0°   0.71
4          C1-O2-C3-C4 -177°; O2-C3-C4-O5 -155°; C3-C4-C6-C7 158°; C4-C6-C7-C8 -67°; C6-C7-C8-O9 -4°  1.08
5          C1-O2-C3-C4 -72°; O2-C3-C4-O5 -4°; C3-C4-C6-C7 141°; C4-C6-C7-C8 -67°; C6-C7-C8-O9 0°      2.51

COCC(=O)CCC(=O)c1cccs1:

conformer  shape                                                                                       ΔE (kJ/mol)
1          C1-O2-C3-C4 -76°; O2-C3-C4-O5 154°; C3-C4-C6-C7 168°; C4-C6-C7-C8 -69°; C6-C7-C8-O9 -8°     0.00
2          C1-O2-C3-C4 176°; O2-C3-C4-O5 157°; C3-C4-C6-C7 -158°; C4-C6-C7-C8 67°; C6-C7-C8-O9 4°      1.54
3          C1-O2-C3-C4 76°; O2-C3-C4-O5 -4°; C3-C4-C6-C7 142°; C4-C6-C7-C8 -64°; C6-C7-C8-O9 0°        1.96
4          C1-O2-C3-C4 76°; O2-C3-C4-O5 -153°; C3-C4-C6-C7 -168°; C4-C6-C7-C8 69°; C6-C7-C8-O9 8°      3.05
5          C1-O2-C3-C4 -177°; O2-C3-C4-O5 -161°; C3-C4-C6-C7 167°; C4-C6-C7-C8 -67°; C6-C7-C8-O9 -13°  4.64

COc1ccc(C(=O)CCC(=O)B(O)O)cc1:

conformer  shape                                                                                                                              ΔE (kJ/mol)
1          C1-O2-C3-C4 -180°; C5-C6-C7-O8 180°; C6-C7-C9-C10 -179°; C7-C9-C10-C11 -180°; C9-C10-C11-O12 1°; hydrogen bond O14-H···O12 2.26 Å  0.00
2          C1-O2-C3-C4 -180°; C5-C6-C7-O8 1°; C6-C7-C9-C10 173°; C7-C9-C10-C11 51°; C9-C10-C11-O12 -155°; hydrogen bond O14-H···O12 2.21 Å    0.47
3          C1-O2-C3-C4 180°; C5-C6-C7-O8 -178°; C6-C7-C9-C10 80°; C7-C9-C10-C11 -179°; C9-C10-C11-O12 4°; hydrogen bond O15-H···O12 2.28 Å    5.38
4          C1-O2-C3-C4 1°; C5-C6-C7-O8 -5°; C6-C7-C9-C10 90°; C7-C9-C10-C11 62°; C9-C10-C11-O12 91°                                           9.74

COc1ccc(C(=O)CCC(=O)C(C)=O)cc1:

conformer  shape                                                                                           ΔE (kJ/mol)
1          C1-O2-C3-C4 0°; C5-C6-C7-O8 -3°; C6-C7-C9-C10 -171°; C7-C9-C10-C11 -59°; C9-C10-C11-O12 -53°    0.00
2          C1-O2-C3-C4 -1°; C5-C6-C7-O8 176°; C6-C7-C9-C10 -173°; C7-C9-C10-C11 -59°; C9-C10-C11-O12 -52°  0.05
3          C1-O2-C3-C4 -1°; C5-C6-C7-O8 175°; C6-C7-C9-C10 -170°; C7-C9-C10-C11 -46°; C9-C10-C11-O12 149°  3.08
4          C1-O2-C3-C4 180°; C5-C6-C7-O8 -180°; C6-C7-C9-C10 180°; C7-C9-C10-C11 -180°; C9-C10-C11-O12 1°  8.17

COc1ccc(C(=O)CCC(=O)CC#N)cc1:

conformer  shape                                                                                             ΔE (kJ/mol)
1          C1-O2-C3-C4 0°; C5-C6-C7-O8 179°; C6-C7-C9-C10 -177°; C7-C9-C10-C11 -63°; C9-C10-C11-O12 -40°     0.00
2          C1-O2-C3-C4 0°; C5-C6-C7-O8 1°; C6-C7-C9-C10 179°; C7-C9-C10-C11 63°; C9-C10-C11-O12 39°          0.07
3          C1-O2-C3-C4 179°; C5-C6-C7-O8 179°; C6-C7-C9-C10 179°; C7-C9-C10-C11 64°; C9-C10-C11-O12 44°      4.62
4          C1-O2-C3-C4 -180°; C5-C6-C7-O8 177°; C6-C7-C9-C10 -178°; C7-C9-C10-C11 -65°; C9-C10-C11-O12 -43°  4.63
5          C1-O2-C3-C4 0°; C5-C6-C7-O8 178°; C6-C7-C9-C10 -179°; C7-C9-C10-C11 -65°; C9-C10-C11-O12 -42°     4.73

COc1ccc(C(=O)CCC(=O)CC(C)=O)cc1:

conformer  shape                                                                                            ΔE (kJ/mol)
1          C1-O2-C3-C4 -1°; C5-C6-C7-O8 1°; C6-C7-C9-C10 178°; C7-C9-C10-C11 64°; C9-C10-C11-O12 29°        0.00
2          C1-O2-C3-C4 180°; C5-C6-C7-O8 177°; C6-C7-C9-C10 -179°; C7-C9-C10-C11 -64°; C9-C10-C11-O12 -38°  3.73
3          C1-O2-C3-C4 180°; C5-C6-C7-O8 178°; C6-C7-C9-C10 -178°; C7-C9-C10-C11 -63°; C9-C10-C11-O12 -40°  3.75
4          C1-O2-C3-C4 0°; C5-C6-C7-O8 179°; C6-C7-C9-C10 -177°; C7-C9-C10-C11 -63°; C9-C10-C11-O12 -42°    3.87
5          C1-O2-C3-C4 -179°; C5-C6-C7-O8 0°; C6-C7-C9-C10 -177°; C7-C9-C10-C11 -63°; C9-C10-C11-O12 -42°   6.13